**Calculated reaction thermochemistry (isolated molecules, 298.15 K, machine-learned potential, ±2 kJ/mol)**

reaction: reaction enthalpy (kJ/mol)
C=C=CCS + O (water) ⇌ OCC=CCS: -80
C=CCN(C)C=CCO + BrBr (bromine) ⇌ CN(C=CCO)CC(Br)CBr: -123
CSc1ccc(OC(C)=O)o1 + O (water) ⇌ CC(=O)O (acetic acid) + CSc1ccc(O)o1: -8
CN=NCCCl + C (methane) ⇌ CCCl (chloroethane) + CN=NC: 12